Computed bond lengths and angles (isolated molecules, atoms numbered as in the SMILES, hydrogens last)

CC(=O)NCC(C)(C)C(=O)O:

{"bond": "C1-C2", "length_angstrom": 1.509}
{"bond": "C2=O3", "length_angstrom": 1.220}
{"bond": "C2-N4", "length_angstrom": 1.358}
{"bond": "N4-C5", "length_angstrom": 1.443}
{"bond": "C5-C6", "length_angstrom": 1.531}
{"bond": "C6-C7", "length_angstrom": 1.530}
{"bond": "C6-C8", "length_angstrom": 1.531}
{"bond": "C6-C9", "length_angstrom": 1.515}
{"bond": "C9=O10", "length_angstrom": 1.208}
{"bond": "C9-O11", "length_angstrom": 1.347}

{"angle": "C1-C2-O3", "value_degrees": 121.8}
{"angle": "C1-C2-N4", "value_degrees": 115.5}
{"angle": "O3-C2-N4", "value_degrees": 122.8}
{"angle": "C2-N4-C5", "value_degrees": 122.2}
{"angle": "N4-C5-C6", "value_degrees": 114.1}
{"angle": "C5-C6-C7", "value_degrees": 111.0}
{"angle": "C5-C6-C8", "value_degrees": 108.6}
{"angle": "C5-C6-C9", "value_degrees": 108.7}
{"angle": "C7-C6-C8", "value_degrees": 110.1}
{"angle": "C7-C6-C9", "value_degrees": 109.6}
{"angle": "C8-C6-C9", "value_degrees": 108.9}
{"angle": "C6-C9-O10", "value_degrees": 125.7}
{"angle": "C6-C9-O11", "value_degrees": 112.6}
{"angle": "O10-C9-O11", "value_degrees": 121.7}

CC(=O)NCC(C)(C)F:

{"bond": "C1-C2", "length_angstrom": 1.509}
{"bond": "C2=O3", "length_angstrom": 1.219}
{"bond": "C2-N4", "length_angstrom": 1.360}
{"bond": "N4-C5", "length_angstrom": 1.442}
{"bond": "C5-C6", "length_angstrom": 1.521}
{"bond": "C6-C7", "length_angstrom": 1.511}
{"bond": "C6-C8", "length_angstrom": 1.512}
{"bond": "C6-F9", "length_angstrom": 1.412}

{"angle": "C1-C2-O3", "value_degrees": 122.0}
{"angle": "C1-C2-N4", "value_degrees": 115.4}
{"angle": "O3-C2-N4", "value_degrees": 122.5}
{"angle": "C2-N4-C5", "value_degrees": 121.9}
{"angle": "N4-C5-C6", "value_degrees": 113.3}
{"angle": "C5-C6-C7", "value_degrees": 113.1}
{"angle": "C5-C6-C8", "value_degrees": 110.6}
{"angle": "C5-C6-F9", "value_degrees": 105.9}
{"angle": "C7-C6-C8", "value_degrees": 112.6}
{"angle": "C7-C6-F9", "value_degrees": 107.1}
{"angle": "C8-C6-F9", "value_degrees": 107.1}

CC(=O)NCC(C)(C)N:

{"bond": "C1-C2", "length_angstrom": 1.509}
{"bond": "C2=O3", "length_angstrom": 1.220}
{"bond": "C2-N4", "length_angstrom": 1.358}
{"bond": "N4-C5", "length_angstrom": 1.442}
{"bond": "C5-C6", "length_angstrom": 1.530}
{"bond": "C6-C7", "length_angstrom": 1.521}
{"bond": "C6-C8", "length_angstrom": 1.526}
{"bond": "C6-N9", "length_angstrom": 1.471}

{"angle": "C1-C2-O3", "value_degrees": 121.6}
{"angle": "C1-C2-N4", "value_degrees": 115.2}
{"angle": "O3-C2-N4", "value_degrees": 123.1}
{"angle": "C2-N4-C5", "value_degrees": 122.4}
{"angle": "N4-C5-C6", "value_degrees": 111.9}
{"angle": "C5-C6-C7", "value_degrees": 110.7}
{"angle": "C5-C6-C8", "value_degrees": 108.6}
{"angle": "C5-C6-N9", "value_degrees": 106.7}
{"angle": "C7-C6-C8", "value_degrees": 110.2}
{"angle": "C7-C6-N9", "value_degrees": 108.0}
{"angle": "C8-C6-N9", "value_degrees": 112.6}

CC(=O)NCC(C)(C)O:

{"bond": "C1-C2", "length_angstrom": 1.505}
{"bond": "C2=O3", "length_angstrom": 1.225}
{"bond": "C2-N4", "length_angstrom": 1.354}
{"bond": "N4-C5", "length_angstrom": 1.448}
{"bond": "C5-C6", "length_angstrom": 1.532}
{"bond": "C6-C7", "length_angstrom": 1.519}
{"bond": "C6-C8", "length_angstrom": 1.523}
{"bond": "C6-O9", "length_angstrom": 1.421}

{"angle": "C1-C2-O3", "value_degrees": 121.8}
{"angle": "C1-C2-N4", "value_degrees": 116.2}
{"angle": "O3-C2-N4", "value_degrees": 122.0}
{"angle": "C2-N4-C5", "value_degrees": 121.3}
{"angle": "N4-C5-C6", "value_degrees": 114.2}
{"angle": "C5-C6-C7", "value_degrees": 111.2}
{"angle": "C5-C6-C8", "value_degrees": 108.4}
{"angle": "C5-C6-O9", "value_degrees": 110.3}
{"angle": "C7-C6-C8", "value_degrees": 110.8}
{"angle": "C7-C6-O9", "value_degrees": 106.3}
{"angle": "C8-C6-O9", "value_degrees": 109.8}

CC(=O)OC(C)(C)CC#N:

{"bond": "C1-C2", "length_angstrom": 1.498}
{"bond": "C2=O3", "length_angstrom": 1.205}
{"bond": "C2-O4", "length_angstrom": 1.348}
{"bond": "O4-C5", "length_angstrom": 1.449}
{"bond": "C5-C6", "length_angstrom": 1.517}
{"bond": "C5-C7", "length_angstrom": 1.519}
{"bond": "C5-C8", "length_angstrom": 1.537}
{"bond": "C8-C9", "length_angstrom": 1.461}
{"bond": "C9#N10", "length_angstrom": 1.156}

{"angle": "C1-C2-O3", "value_degrees": 125.4}
{"angle": "C1-C2-O4", "value_degrees": 110.2}
{"angle": "O3-C2-O4", "value_degrees": 124.4}
{"angle": "C2-O4-C5", "value_degrees": 120.3}
{"angle": "O4-C5-C6", "value_degrees": 103.4}
{"angle": "O4-C5-C7", "value_degrees": 110.8}
{"angle": "O4-C5-C8", "value_degrees": 110.7}
{"angle": "C6-C5-C7", "value_degrees": 111.1}
{"angle": "C6-C5-C8", "value_degrees": 110.4}
{"angle": "C7-C5-C8", "value_degrees": 110.3}
{"angle": "C5-C8-C9", "value_degrees": 111.9}
{"angle": "C8-C9-N10", "value_degrees": 178.4}

CC(=O)OC(C)(C)CC(C)(C)C:

{"bond": "C1-C2", "length_angstrom": 1.503}
{"bond": "C2=O3", "length_angstrom": 1.206}
{"bond": "C2-O4", "length_angstrom": 1.340}
{"bond": "O4-C5", "length_angstrom": 1.463}
{"bond": "C5-C6", "length_angstrom": 1.519}
{"bond": "C5-C7", "length_angstrom": 1.524}
{"bond": "C5-C8", "length_angstrom": 1.534}
{"bond": "C8-C9", "length_angstrom": 1.543}
{"bond": "C9-C10", "length_angstrom": 1.528}
{"bond": "C9-C11", "length_angstrom": 1.530}
{"bond": "C9-C12", "length_angstrom": 1.532}

{"angle": "C1-C2-O3", "value_degrees": 124.6}
{"angle": "C1-C2-O4", "value_degrees": 110.0}
{"angle": "O3-C2-O4", "value_degrees": 125.5}
{"angle": "C2-O4-C5", "value_degrees": 121.5}
{"angle": "O4-C5-C6", "value_degrees": 102.3}
{"angle": "O4-C5-C7", "value_degrees": 109.5}
{"angle": "O4-C5-C8", "value_degrees": 112.1}
{"angle": "C6-C5-C7", "value_degrees": 109.1}
{"angle": "C6-C5-C8", "value_degrees": 114.4}
{"angle": "C7-C5-C8", "value_degrees": 109.1}
{"angle": "C5-C8-C9", "value_degrees": 122.5}
{"angle": "C8-C9-C10", "value_degrees": 112.9}
{"angle": "C8-C9-C11", "value_degrees": 112.6}
{"angle": "C8-C9-C12", "value_degrees": 105.8}